## Geometry, calculated (gas phase, Å, at the energy minimum)

41
C13H23N3O2
C -1.5205 1.5890 2.5039
H -0.4742 3.2258 1.6011
C -0.2799 2.1876 1.8672
H 2.3481 -1.6532 1.7688
C 1.6601 -3.0272 0.2054
C -2.0611 0.7785 -2.4009
H -2.1337 2.8912 0.0784
H 0.9317 -0.0130 1.9806
H 3.1475 -4.3565 0.5722
H -4.4265 2.0505 -0.2230
H -0.0774 0.7889 -1.8762
C 1.5793 -0.5115 0.1202
O 1.5759 -0.2671 -1.0808
C -3.5804 1.4358 -0.5306
N 0.8991 0.2449 1.0104
H 4.6694 -3.4948 -0.9553
H 1.0201 -2.8105 -0.6503
H -1.7926 2.1359 3.4064
H -1.3290 0.5485 2.7934
H -3.8208 0.3996 -0.2785
H 0.7388 2.0234 -0.0333
H 4.0431 -0.8721 -0.4129
C 0.1143 1.4078 0.6152
N 2.7287 -3.9170 -0.2395
H -3.1598 2.6079 -2.2924
H 1.0579 -3.4972 0.9796
O -2.6476 1.6216 1.6373
H 3.3400 -2.6986 -1.8079
C 2.3268 -1.6988 0.6791
N -0.9368 1.2538 -1.6050
H -1.3729 -0.0406 0.0340
H 0.5419 2.1928 2.5858
C -1.1448 1.0171 -0.1868
C 3.7586 -1.7855 0.1049
C -2.3522 1.8317 0.2621
H -1.8204 0.9196 -3.4538
C 3.7077 -3.0031 -0.8281
C -3.3106 1.5598 -2.0269
H -2.2497 -0.2955 -2.2423
H 4.4690 -1.9632 0.9124
H -4.1672 1.1935 -2.5938

Structure: O=C(N[C@@H]1CCO[C@@H]2CCCN[C@@H]12)[C@@H]1CCNC1